# Calculated isomers (isolated molecules, 298.15 K)

## C12H20N2O4S (±0.8 kcal/mol)

isomer	relative enthalpy (kcal/mol)
CN(c1c(CO)cccc1S(C)(=O)=O)[C@@H](CN)CO	0.0
CO[C@@H]1[C@H](S)CC[C@]2(C(N)=O)O[C@@H](/C=N/O)CC[C@@H]12	4.1
CC(C)(C)c1c(NO)cc(CCO)cc1S(N)(=O)=O	26.0
CS(=O)(=O)[C@@H]1C[C@@H]2CC[C@@H]3CC[C@@H]3[C@@H]([N+](=O)[O-])[C@@H]2N1	48.7

## C13H16O3S (±0.3 kcal/mol)

isomer	relative enthalpy (kcal/mol)
O=C(O[C@@]12CCCC[C@H]1CSC2)c1ccco1	0.0
O=C(O[C@@]12CCCC[C@@H]1CSC2)c1ccco1	0.8

## C7H9ClO2 (±0.2 kcal/mol)

isomer	relative enthalpy (kcal/mol)
CC(=O)C/C=C/C(=O)CCl	0.0
CC(=O)C/C=C\C(=O)CCl	0.1

## C6H9NO4 (±0.2 kcal/mol)

isomer	relative enthalpy (kcal/mol)
COC(=O)[C@@H]1C[C@@H](N)C(=O)O1	0.0
COC(=O)[C@@H]1C[C@H](N)C(=O)O1	0.3